# Bond strengths of C#CCCC(Br)SC, calculated (gas phase, 298.15 K, ±1.9 kJ/mol)

| bond | radicals formed | bond dissociation enthalpy (kJ/mol) |
| --- | --- | --- |
| C-H | [C]#CCCC(Br)SC + [H] (hydrogen atom) | 557.7 |
| C-C | [C]#C + [CH2]CC(Br)SC | 526.7 |
| C-H | C#CC[CH]C(Br)SC + [H] (hydrogen atom) | 411.2 |
| C-H | C#CCCC(Br)S[CH2] + [H] (hydrogen atom) | 399.3 |
| C-H | C#CCC[C](Br)SC + [H] (hydrogen atom) | 389.5 |
| C-H | C#C[CH]CC(Br)SC + [H] (hydrogen atom) | 376.9 |
| C-C | C#CC[CH2] + CS[CH]Br | 356.1 |
| C-C | C#C[CH2] + [CH2]C(Br)SC | 324.2 |
| C-S | C#CCCC([S])Br + [CH3] (methyl radical) | 317.3 |
| C-S | C#CCC[CH]Br + C[S] | 303.0 |
| C-Br | C#CCC[CH]SC + [Br] (bromine atom) | 270.3 |